**Isomers, computed (isolated molecules, 298.15 K, ±0.3 kcal/mol)**

C13H16F3NO:

isomer,enthalpy above the lowest of these (kcal/mol)
C#CN1C[C@@H](C=C)[C@@]2(C(F)(F)F)CC[C@H](O)[C@@H]2C1,6.3
C#CN1C[C@@H](C=C)[C@]2(C(F)(F)F)CC[C@@H](O)[C@H]2C1,5.3
C#CN1C[C@@H](C=C)[C@@]2(C(F)(F)F)CC[C@@H](O)[C@@H]2C1,3.7
C#CN1C[C@@H](C=C)[C@@]2(C(F)(F)F)CC[C@@H](O)[C@H]2C1,0.0

C13H12O2:

isomer,enthalpy above the lowest of these (kcal/mol)
C#CC/C=C\c1cccc(OC(C)=O)c1,1.2
C#CC/C=C/c1cccc(OC(C)=O)c1,0.0